Tautomers, calculated (gas phase, 298.15 K, ±1.7 kJ/mol)

{"tautomer_a": "O=C(O)c1ccc(S)o1", "tautomer_b": "O=C(O)C1=CCC(=S)O1", "delta_h_a_to_b_kj_per_mol": 30.3, "delta_g_a_to_b_kj_per_mol": 32.0, "b_at_equilibrium": "<1"}
{"tautomer_a": "O=C(O)c1ccc(S)o1", "tautomer_b": "OC(O)=C1C=CC(=S)O1", "delta_h_a_to_b_kj_per_mol": 75.4, "delta_g_a_to_b_kj_per_mol": 77.6, "b_at_equilibrium": "<1"}
{"tautomer_a": "O=C(O)c1ccc(S)o1", "tautomer_b": "O=C(O)C1C=CC(=S)O1", "delta_h_a_to_b_kj_per_mol": 21.5, "delta_g_a_to_b_kj_per_mol": 24.4, "b_at_equilibrium": "<1"}